Calculated deprotonation enthalpies of CS(=O)(=O)c1cc([N+](=O)[O-])ccc1C(=O)O (gas phase, 298.15 K, ±0.6 kcal/mol)

| ion formed | atom | deprotonation enthalpy (kcal/mol) |
| --- | --- | --- |
| CS(=O)(=O)c1cc([N+](=O)[O-])ccc1C(=O)[O-] | O | 319.5 |
| [CH2-]S(=O)(=O)c1cc([N+](=O)[O-])ccc1C(=O)O | C | 339.8 |